**Bond strengths (computed, gas phase, 298.15 K, from a machine-learned potential, ±0.018 eV)**

COC[SiH2]OCCC(C)=O

bond: radicals formed | bond dissociation enthalpy (eV)
C-O: [CH3] + CC(=O)CCO[SiH2]C[O] | 3.262
C-O: C[O] + [CH2][SiH2]OCCC(C)=O | 3.466
C-Si: [CH2]OC + CC(=O)CCO[SiH2] | 3.610
C-C: [CH2]O[SiH2]COC + [CH2]C(C)=O | 3.647
C-C: COC[SiH2]OCC[C]=O + [CH3] | 3.739
C-C: [CH2]CO[SiH2]COC + C[C]=O | 3.743
C-H: CO[CH][SiH2]OCCC(C)=O + [H] | 3.871
Si-H: COC[SiH]OCCC(C)=O + [H] | 4.065
C-O: COC[SiH2][O] + [CH2]CC(C)=O | 4.125
C-H: COC[SiH2]OC[CH]C(C)=O + [H] | 4.126
C-H: COC[SiH2]O[CH]CC(C)=O + [H] | 4.182
C-H: [CH2]C(=O)CCO[SiH2]COC + [H] | 4.189
C-H: [CH2]OC[SiH2]OCCC(C)=O + [H] | 4.241
O-Si: COC[SiH2] + CC(=O)CC[O] | 5.119

COC[SiH2]OCN

C-O: [CH3] + NCO[SiH2]C[O] | 3.246
C-O: C[O] + [CH2][SiH2]OCN | 3.436
C-Si: [CH2]OC + NCO[SiH2] | 3.568
C-N: [CH2]O[SiH2]COC + [NH2] | 3.874
C-H: CO[CH][SiH2]OCN + [H] | 3.891
C-O: COC[SiH2][O] + [CH2]N | 3.976
Si-H: COC[SiH]OCN + [H] | 4.056
C-H: COC[SiH2]O[CH]N + [H] | 4.127
C-H: [CH2]OC[SiH2]OCN + [H] | 4.129
N-H: COC[SiH2]OC[NH] + [H] | 4.432
O-Si: COC[SiH2] + NC[O] | 5.013

COC[SiH2]OCc1ccc(F)cc1

C-O: [CH3] + [O]C[SiH2]OCc1ccc(F)cc1 | 3.250
C-O: C[O] + [CH2][SiH2]OCc1ccc(F)cc1 | 3.461
C-O: COC[SiH2][O] + [CH2]c1ccc(F)cc1 | 3.534
C-Si: [CH2]OC + Fc1ccc(CO[SiH2])cc1 | 3.618
C-H: COC[SiH2]O[CH]c1ccc(F)cc1 + [H] | 3.741
C-H: CO[CH][SiH2]OCc1ccc(F)cc1 + [H] | 3.866
Si-H: COC[SiH]OCc1ccc(F)cc1 + [H] | 4.052
C-H: [CH2]OC[SiH2]OCc1ccc(F)cc1 + [H] | 4.199
C-C: [CH2]O[SiH2]COC + Fc1cc[c]cc1 | 4.413
C-H: COC[SiH2]OCc1[c]cc(F)cc1 + [H] | 4.896
C-H: COC[SiH2]OCc1c[c]c(F)cc1 + [H] | 4.985
O-Si: COC[SiH2] + [O]Cc1ccc(F)cc1 | 5.069
C-F: COC[SiH2]OCc1cc[c]cc1 + [F] | 5.491

CO[SiH2]Br

Si-H: CO[SiH]Br + [H] | 3.996
C-O: [CH3] + [O][SiH2]Br | 4.157
C-H: [CH2]O[SiH2]Br + [H] | 4.245
Br-Si: CO[SiH2] + [Br] | 4.283
O-Si: C[O] + [SiH2]Br | 5.031

CO[SiH2]C(=O)O

C-Si: CO[SiH2] + O=[C]O | 3.673
O-H: CO[SiH2]C([O])=O + [H] | 3.930
Si-H: CO[SiH]C(=O)O + [H] | 3.982
C-O: [CH3] + [O][SiH2]C(=O)O | 4.169
C-H: [CH2]O[SiH2]C(=O)O + [H] | 4.244
C-O: CO[SiH2][C]=O + [OH] | 4.417
O-Si: C[O] + O=C(O)[SiH2] | 4.922

CO[SiH2]C(C)=O

C-Si: CO[SiH2] + C[C]=O | 3.177
C-C: CO[SiH2][C]=O + [CH3] | 3.246
C-O: [CH3] + CC(=O)[SiH2][O] | 3.715
Si-H: CO[SiH]C(C)=O + [H] | 3.908
C-H: [CH2]C(=O)[SiH2]OC + [H] | 4.089
C-H: [CH2]O[SiH2]C(C)=O + [H] | 4.211
O-Si: C[O] + CC(=O)[SiH2] | 4.834

CO[SiH2]C(C)C

C-C: C[CH][SiH2]OC + [CH3] | 3.663
C-Si: CO[SiH2] + C[CH]C | 3.695
Si-H: CO[SiH]C(C)C + [H] | 4.050
C-O: [CH3] + CC(C)[SiH2][O] | 4.059
C-H: CO[SiH2][C](C)C + [H] | 4.061
C-H: [CH2]O[SiH2]C(C)C + [H] | 4.189
C-H: [CH2]C(C)[SiH2]OC + [H] | 4.282
O-Si: C[O] + CC(C)[SiH2] | 4.982

CO[SiH2]C(F)F

C-Si: CO[SiH2] + F[CH]F | 3.615
C-H: CO[SiH2][C](F)F + [H] | 4.020
Si-H: CO[SiH]C(F)F + [H] | 4.072
C-O: [CH3] + [O][SiH2]C(F)F | 4.148
C-H: [CH2]O[SiH2]C(F)F + [H] | 4.248
C-F: CO[SiH2][CH]F + [F] | 4.795
O-Si: C[O] + FC(F)[SiH2] | 4.996